Computed conformers (isolated molecules, atoms numbered as in the SMILES, hydrogens last, ±0.004 eV)

**CO[C@]1(C=O)S[C@@H](CCO)C[C@@]1(CCO)[Si](C)(C)CB(O)O**

conformer: shape, relative energy (eV)
1: C1-O2-C3-C4 61°; O2-C3-C4-O5 -143°; S6-C7-C8-C9 -64°; C7-C8-C9-O10 -175°; C8-C9-O10-H32 -67°; hydrogen bond O21-H···O5 2.07 Å, 0.000
2: C1-O2-C3-C4 63°; O2-C3-C4-O5 14°; S6-C7-C8-C9 -166°; C7-C8-C9-O10 -175°; C8-C9-O10-H32 -64°, 0.126
3: C1-O2-C3-C4 61°; O2-C3-C4-O5 13°; S6-C7-C8-C9 -62°; C7-C8-C9-O10 -173°; C8-C9-O10-H32 -177°, 0.155
4: C1-O2-C3-C4 64°; O2-C3-C4-O5 -130°; S6-C7-C8-C9 55°; C7-C8-C9-O10 173°; C8-C9-O10-H32 175°, 0.304

**c1ccc(NCc2cccc3cc4c(cc23)CSCC4)nc1**

1: C3-C4-N5-C6 165°; C4-N5-C6-C7 -116°; N5-C6-C7-C8 -108°, 0.000
2: C3-C4-N5-C6 -167°; C4-N5-C6-C7 176°; N5-C6-C7-C8 -110°, 0.027
3: C3-C4-N5-C6 -166°; C4-N5-C6-C7 -170°; N5-C6-C7-C8 -110°, 0.047
4: C3-C4-N5-C6 -161°; C4-N5-C6-C7 76°; N5-C6-C7-C8 -102°, 0.053
5: C3-C4-N5-C6 -18°; C4-N5-C6-C7 -176°; N5-C6-C7-C8 112°, 0.065